# Calculated isomers (isolated molecules, 298.15 K, ±1.1 kJ/mol)

## C16H21N3O2S

isomer	ΔH relative to the lowest isomer listed (kJ/mol)
O=C(CN1CNc2ccccc21)[C@@H]1OCN[C@@H]2CCSC[C@H]21	0.0
O=C(CN1CNc2ccccc21)[C@@H]1OCN[C@@H]2CCSC[C@@H]21	25.0
O=C(CN1CNc2ccccc21)[C@@H]1OCN[C@H]2CCSC[C@H]21	16.6
O=C(CN1CNc2ccccc21)[C@@H]1OCN[C@H]2CCSC[C@@H]21	15.2

## C10H12O2

isomer	ΔH relative to the lowest isomer listed (kJ/mol)
OOC/C=C/Cc1ccccc1	0.0
OOC/C=C\Cc1ccccc1	3.3

## C10H15N3O4S

isomer	ΔH relative to the lowest isomer listed (kJ/mol)
COc1ccc(/C(=N/O)N(C)C)c(S(N)(=O)=O)c1	16.6
COc1ccc(/C(=N\O)N(C)C)c(S(N)(=O)=O)c1	0.0

## C17H26N2

isomer	ΔH relative to the lowest isomer listed (kJ/mol)
c1cncc(CCC[C@@H]2CCN[C@H]3CCCC[C@@H]23)c1	17.1
c1cncc(CCC[C@@H]2CCN[C@H]3CCCC[C@H]23)c1	12.9
c1cncc(CCC[C@@H]2CCN[C@@H]3CCCC[C@@H]23)c1	0.0
c1cncc(CCC[C@@H]2CCN[C@@H]3CCCC[C@H]23)c1	4.5

## C11H10F2O2

isomer	ΔH relative to the lowest isomer listed (kJ/mol)
O=C[C@@H](/C=C/Oc1ccccc1)C(F)F	5.6
O=C[C@@H](/C=C\Oc1ccccc1)C(F)F	0.0

## C8H14O2

isomer	ΔH relative to the lowest isomer listed (kJ/mol)
C=C(/C=C\CCO)COC	3.5
C=C(/C=C/CCO)COC	0.0